Computed bond lengths and angles (gas phase, atoms numbered as in the SMILES, hydrogens last):

**COC(=O)[C@H](O)[C@@H]1CN[C@@H](/C(=C/n2ccnc2)OC(F)(F)F)NC1**

| bond | length (Å) |
| --- | --- |
| C1-O2 | 1.437 |
| O2-C3 | 1.331 |
| C3=O4 | 1.208 |
| C3-C5 | 1.516 |
| C5-O6 | 1.409 |
| C5-C7 | 1.534 |
| C7-C8 | 1.532 |
| C8-N9 | 1.460 |
| N9-C10 | 1.453 |
| C10-C11 | 1.509 |
| C11=C12 | 1.334 |
| C12-N13 | 1.393 |
| N13:C14 | 1.386 |
| C14:C15 | 1.362 |
| C15:N16 | 1.381 |
| N16:C17 | 1.303 |
| C11-O18 | 1.396 |
| O18-C19 | 1.351 |
| C19-F20 | 1.333 |
| C19-F21 | 1.320 |
| C19-F22 | 1.331 |
| C10-N23 | 1.456 |
| N23-C24 | 1.462 |
| C24-C7 | 1.532 |
| C17:N13 | 1.374 |

| angle | value (degrees) |
| --- | --- |
| C1-O2-C3 | 114.8 |
| O2-C3-O4 | 124.4 |
| O2-C3-C5 | 113.1 |
| O4-C3-C5 | 122.5 |
| C3-C5-O6 | 108.3 |
| C3-C5-C7 | 111.7 |
| O6-C5-C7 | 110.5 |
| C5-C7-C8 | 114.0 |
| C5-C7-C24 | 109.0 |
| C8-C7-C24 | 109.0 |
| C7-C8-N9 | 113.3 |
| C8-N9-C10 | 111.2 |
| N9-C10-C11 | 109.7 |
| N9-C10-N23 | 115.7 |

**COC(=O)[C@H](O)C[C@]12CCCC[C@H]1CN(C(F)(F)F)CC2**

| bond | length (Å) |
| --- | --- |
| C1-O2 | 1.435 |
| O2-C3 | 1.336 |
| C3=O4 | 1.207 |
| C3-C5 | 1.515 |
| C5-O6 | 1.416 |
| C5-C7 | 1.531 |
| C7-C8 | 1.542 |
| C8-C9 | 1.538 |
| C9-C10 | 1.525 |
| C10-C11 | 1.521 |
| C11-C12 | 1.521 |
| C12-C13 | 1.530 |
| C13-C14 | 1.527 |
| C14-N15 | 1.467 |
| N15-C16 | 1.397 |
| C16-F17 | 1.334 |
| C16-F18 | 1.357 |
| C16-F19 | 1.334 |
| N15-C20 | 1.467 |
| C20-C21 | 1.520 |
| C13-C8 | 1.550 |
| C21-C8 | 1.537 |

| angle | value (degrees) |
| --- | --- |
| C1-O2-C3 | 114.4 |
| O2-C3-O4 | 124.2 |
| O2-C3-C5 | 113.3 |
| O4-C3-C5 | 122.6 |
| C3-C5-O6 | 107.6 |
| C3-C5-C7 | 112.0 |
| O6-C5-C7 | 109.4 |
| C5-C7-C8 | 119.1 |
| C7-C8-C9 | 108.5 |
| C7-C8-C13 | 107.7 |
| C7-C8-C21 | 112.2 |
| C9-C8-C13 | 110.1 |
| C9-C8-C21 | 110.5 |
| C13-C8-C21 | 108.0 |

**COC(=O)[C@H](O)C[C@H]1CC[C@@H](NS(=O)(=O)[C@H]2CCCCO2)NC1**

| bond | length (Å) |
| --- | --- |
| C1-O2 | 1.434 |
| O2-C3 | 1.344 |
| C3=O4 | 1.202 |
| C3-C5 | 1.519 |
| C5-O6 | 1.412 |
| C5-C7 | 1.515 |
| C7-C8 | 1.529 |
| C8-C9 | 1.531 |
| C9-C10 | 1.525 |
| C10-C11 | 1.520 |
| C11-N12 | 1.458 |
| N12-S13 | 1.624 |
| S13=O14 | 1.428 |
| S13=O15 | 1.431 |
| S13-C16 | 1.817 |
| C16-C17 | 1.525 |
| C17-C18 | 1.525 |
| C18-C19 | 1.523 |
| C19-C20 | 1.514 |
| C20-O21 | 1.438 |
| C11-N22 | 1.453 |
| N22-C23 | 1.461 |
| C23-C8 | 1.526 |
| O21-C16 | 1.403 |

| angle | value (degrees) |
| --- | --- |
| C1-O2-C3 | 114.5 |
| O2-C3-O4 | 123.6 |
| O2-C3-C5 | 111.6 |
| O4-C3-C5 | 124.7 |
| C3-C5-O6 | 113.0 |
| C3-C5-C7 | 110.7 |
| O6-C5-C7 | 108.9 |
| C5-C7-C8 | 113.4 |
| C7-C8-C9 | 114.0 |
| C7-C8-C23 | 110.0 |
| C9-C8-C23 | 108.1 |
| C8-C9-C10 | 111.7 |
| C9-C10-C11 | 110.2 |
| C10-C11-N12 | 110.6 |